# Enthalpies of isomers (computed, isolated molecules, 298.15 K, ±1.2 kJ/mol)

## C19H24BrFO2S

| isomer | ΔH relative to the lowest isomer listed (kJ/mol) |
| --- | --- |
| COc1ccc(Br)c2c1[C@@H]1[C@@H](F)[C@@H]([C@H](O)C3CCCC3)S[C@H]1CC2 | 26 |
| COc1ccc(Br)c2c1[C@@H]1[C@@H](F)[C@@H]([C@@H](O)C3CCCC3)S[C@H]1CC2 | 23 |
| COc1ccc(Br)c2c1[C@@H]1[C@@H](F)[C@H]([C@@H](O)C3CCCC3)S[C@H]1CC2 | 19 |
| COc1ccc(Br)c2c1[C@@H]1[C@@H](F)[C@@H]([C@H](O)C3CCCC3)S[C@@H]1CC2 | 0 |

## C9H15NO

| isomer | ΔH relative to the lowest isomer listed (kJ/mol) |
| --- | --- |
| C=CC/C=C\[C@@H](C=O)N(C)C | 3 |
| C=CC/C=C/[C@@H](C=O)N(C)C | 0 |